Relaxed molecules: calculated positions (Å); atoms in the order of the SMILES, hydrogens last

# CC(=O)C[C@@H](O)CS

Bonds of each atom but hydrogen, with their lengths:
C1: C2 1.50, H9 1.09, H10 1.08, H11 1.09
C2: C1 1.50, O3 1.21, C4 1.51
O3: C2 1.21
C4: C2 1.51, C5 1.52, H12 1.09, H13 1.09
C5: C4 1.52, O6 1.42, C7 1.52, H14 1.10
O6: C5 1.42, H15 0.97
C7: C5 1.52, S8 1.82, H16 1.08, H17 1.09
S8: C7 1.82, H18 1.34

atom x y z
C1 1.42 1.65 1.83
C2 1.27 0.71 0.67
O3 2.24 0.24 0.11
C4 -0.14 0.37 0.25
C5 -0.21 -0.43 -1.04
O6 0.48 -1.66 -0.92
C7 -1.63 -0.76 -1.46
S8 -2.56 -1.74 -0.24
H9 0.84 1.28 2.68
H10 2.46 1.74 2.10
H11 1.01 2.63 1.57
H12 -0.71 1.30 0.16
H13 -0.61 -0.19 1.06
H14 0.23 0.17 -1.85
H15 1.40 -1.42 -0.72
H16 -1.61 -1.30 -2.40
H17 -2.21 0.15 -1.60
H18 -1.67 -2.74 -0.19

# CO[P@@](=O)(O)OC[S@](C)=O

Bonds of each atom but hydrogen, with their lengths:
C1: O2 1.43, H11 1.08, H12 1.09, H13 1.09
O2: C1 1.43, P3 1.56
P3: O2 1.56, O4 1.45, O5 1.56, O6 1.63
O4: P3 1.45
O5: P3 1.56, H14 0.99
O6: P3 1.63, C7 1.40
C7: O6 1.40, S8 1.82, H15 1.08, H16 1.10
S8: C7 1.82, C9 1.79, O10 1.50
C9: S8 1.79, H17 1.09, H18 1.09, H19 1.09
O10: S8 1.50

atom x y z
C1 0.56 0.53 3.21
O2 0.02 -0.45 2.32
P3 0.70 -0.64 0.93
O4 2.14 -0.46 0.86
O5 0.08 -2.00 0.49
O6 -0.06 0.48 0.03
C7 0.53 0.87 -1.18
S8 -0.04 -0.17 -2.56
C9 -1.79 0.10 -2.33
O10 0.22 -1.59 -2.14
H11 0.13 0.34 4.18
H12 0.28 1.53 2.87
H13 1.65 0.44 3.25
H14 0.10 -2.06 -0.50
H15 1.61 0.78 -1.14
H16 0.23 1.90 -1.41
H17 -2.02 1.14 -2.55
H18 -2.06 -0.16 -1.31
H19 -2.29 -0.56 -3.04

# N#Cc1ccc(/C=C/C=C\C=C/CO)cc1

Bonds of each atom but hydrogen, with their lengths:
N1: C2 1.15
C2: N1 1.15, C3 1.43
C3: C2 1.43, C4 1.39, C16 1.40
C4: C3 1.39, C5 1.38, H17 1.08
C5: C4 1.38, C6 1.41, H18 1.08
C6: C5 1.41, C7 1.46, C15 1.40
C7: C6 1.46, C8 1.35, H19 1.09
C8: C7 1.35, C9 1.44, H20 1.09
C9: C8 1.44, C10 1.35, H21 1.08
C10: C9 1.35, C11 1.45, H22 1.09
C11: C10 1.45, C12 1.35, H23 1.09
C12: C11 1.35, C13 1.49, H24 1.08
C13: C12 1.49, O14 1.42, H25 1.10, H26 1.09
O14: C13 1.42, H27 0.96
C15: C6 1.40, C16 1.39, H28 1.08
C16: C3 1.40, C15 1.39, H29 1.08

atom x y z
N1 2.79 -5.87 3.65
C2 2.37 -5.10 2.90
C3 1.85 -4.14 1.97
C4 1.61 -2.83 2.38
C5 1.11 -1.90 1.49
C6 0.83 -2.26 0.16
C7 0.30 -1.32 -0.83
C8 -0.03 -0.03 -0.62
C9 -0.56 0.80 -1.67
C10 -0.94 2.09 -1.56
C11 -0.92 2.88 -0.34
C12 -1.29 4.17 -0.22
C13 -1.82 5.05 -1.30
O14 -3.11 5.55 -0.97
C15 1.08 -3.58 -0.24
C16 1.58 -4.52 0.65
H17 1.82 -2.54 3.40
H18 0.93 -0.89 1.82
H19 0.16 -1.73 -1.83
H20 0.09 0.40 0.37
H21 -0.64 0.33 -2.64
H22 -1.31 2.57 -2.46
H23 -0.57 2.38 0.56
H24 -1.23 4.63 0.75
H25 -1.84 4.54 -2.27
H26 -1.19 5.93 -1.41
H27 -3.69 4.80 -0.81
H28 0.88 -3.87 -1.26
H29 1.77 -5.53 0.33